Calculated positions (Å), relaxed molecules. Atoms in the order of the SMILES, hydrogens last

COCN(C)/C=C/CC(C)=O

atom x y z
C1 1.575 2.056 2.051
O2 1.763 2.750 0.833
C3 0.736 2.505 -0.102
N4 0.686 1.170 -0.615
C5 1.858 0.705 -1.321
C6 -0.100 0.232 0.027
C7 0.043 -1.102 -0.013
C8 -0.943 -2.032 0.635
C9 -1.698 -2.806 -0.432
C10 -2.834 -2.083 -1.107
O11 -1.378 -3.934 -0.737
H12 2.353 2.391 2.730
H13 0.596 2.286 2.484
H14 1.653 0.976 1.915
H15 0.939 3.195 -0.918
H16 -0.240 2.730 0.339
H17 2.586 0.238 -0.651
H18 2.333 1.553 -1.809
H19 1.568 -0.023 -2.079
H20 -0.920 0.666 0.589
H21 0.860 -1.558 -0.555
H22 -0.437 -2.759 1.270
H23 -1.647 -1.458 1.240
H24 -2.516 -1.088 -1.415
H25 -3.652 -1.960 -0.395
H26 -3.183 -2.652 -1.964

Angles: C1–O2–C3 113°, O2–C3–N4 115°, C3–N4–C5 117°, C3–N4–C6 119°, C5–N4–C6 118°, N4–C6–C7 127°, C6–C7–C8 122°, C7–C8–C9 110°, C8–C9–C10 116°, C8–C9–O11 121°, C10–C9–O11 122°

C6=C7 E: N4 and C8 on opposite sides

OOCC[C@@H]1CO1

atom x y z
O1 -0.447 1.591 1.658
O2 -1.474 0.645 1.275
C3 -0.886 -0.642 1.313
C4 0.280 -0.792 0.346
C5 -0.016 -0.196 -0.998
C6 1.047 0.391 -1.811
O7 0.138 1.230 -1.091
H8 -0.126 1.847 0.780
H9 -1.714 -1.295 1.032
H10 -0.574 -0.883 2.331
H11 1.167 -0.308 0.753
H12 0.507 -1.854 0.233
H13 -0.905 -0.555 -1.506
H14 2.061 0.384 -1.428
H15 0.942 0.438 -2.886

Angles: O1–O2–C3 107°, O2–C3–C4 113°, C3–C4–C5 112°, C4–C5–C6 121°, C4–C5–O7 116°, C6–C5–O7 59°, C5–C6–O7 60°, C5–O7–C6 61°

O=C(CS)/N=C\S

atom x y z
O1 0.045 -0.350 -1.642
C2 -0.420 -0.066 -0.558
C3 -1.739 0.630 -0.389
S4 -1.488 2.317 0.231
N5 0.217 -0.347 0.670
C6 1.387 -0.868 0.617
S7 2.328 -1.275 -0.791
H8 -2.375 0.077 0.298
H9 -2.224 0.722 -1.357
H10 -0.969 1.945 1.407
H11 1.872 -1.094 1.559
H12 3.364 -1.689 -0.046

Angles: O1–C2–C3 123°, O1–C2–N5 124°, C3–C2–N5 113°, C2–C3–S4 110°, C2–N5–C6 117°, N5–C6–S7 128°

N5=C6 Z: C2 and S7 on the same side

COCCCCP(C)C

atom x y z
C1 -0.709 2.251 -3.562
O2 -0.848 1.623 -2.311
C3 -1.194 0.262 -2.452
C4 -1.295 -0.363 -1.079
C5 0.039 -0.397 -0.346
C6 -0.073 -1.032 1.035
P7 1.551 -1.179 1.894
C8 0.955 -1.826 3.507
C9 1.804 0.577 2.374
H10 0.086 1.785 -4.152
H11 -1.640 2.203 -4.134
H12 -0.455 3.292 -3.381
H13 -0.431 -0.254 -3.051
H14 -2.149 0.178 -2.986
H15 -2.028 0.196 -0.494
H16 -1.679 -1.379 -1.190
H17 0.765 -0.954 -0.944
H18 0.421 0.622 -0.261
H19 -0.769 -0.465 1.661
H20 -0.477 -2.046 0.943
H21 1.772 -1.826 4.226
H22 0.616 -2.855 3.385
H23 0.133 -1.227 3.904
H24 0.916 0.996 2.851
H25 2.643 0.643 3.066
H26 2.050 1.173 1.496

Angles: C1–O2–C3 111°, O2–C3–C4 109°, C3–C4–C5 113°, C4–C5–C6 112°, C5–C6–P7 113°, C6–P7–C8 99°, C6–P7–C9 100°, C8–P7–C9 99°

COCOOC

atom x y z
C1 0.613 -1.326 -1.162
O2 0.636 0.090 -1.170
C3 1.258 0.623 -0.048
O4 0.535 0.453 1.142
O5 -0.564 1.401 1.092
C6 -1.745 0.634 0.958
H7 0.157 -1.640 -2.095
H8 0.031 -1.711 -0.323
H9 1.629 -1.727 -1.103
H10 2.205 0.114 0.162
H11 1.405 1.682 -0.243
H12 -1.840 -0.074 1.781
H13 -2.551 1.365 1.007
H14 -1.768 0.115 0.002

Angles: C1–O2–C3 113°, O2–C3–O4 114°, C3–O4–O5 106°, O4–O5–C6 106°

CC(C)c1ncccc1-c1ccc(N)cc1

atom x y z
C1 -0.310 -2.884 -0.971
C2 0.623 -1.847 -0.348
C3 2.014 -2.439 -0.132
C4 0.056 -1.349 0.963
N5 -0.014 -2.273 1.931
C6 -0.455 -1.915 3.135
C7 -0.840 -0.619 3.450
C8 -0.781 0.336 2.448
C9 -0.341 -0.016 1.171
C10 -0.307 1.021 0.114
C11 0.386 2.215 0.318
C12 0.403 3.214 -0.645
C13 -0.283 3.049 -1.848
N14 -0.319 4.073 -2.795
C15 -0.988 1.861 -2.058
C16 -0.997 0.867 -1.091
H17 -0.428 -3.728 -0.292
H18 0.101 -3.248 -1.913
H19 -1.298 -2.468 -1.167
H20 0.712 -1.001 -1.027
H21 2.423 -2.792 -1.079
H22 1.961 -3.278 0.560
H23 2.697 -1.698 0.282
H24 -0.497 -2.700 3.879
H25 -1.185 -0.373 4.444
H26 -1.092 1.355 2.637
H27 0.932 2.358 1.241
H28 0.951 4.130 -0.463
H29 -0.491 3.763 -3.737
H30 0.465 4.702 -2.756
H31 -1.539 1.722 -2.979
H32 -1.559 -0.040 -1.271

Angles: C1–C2–C3 111°, C1–C2–C4 110°, C3–C2–C4 110°, C2–C4–N5 115°, C2–C4–C9 123°, N5–C4–C9 122°, C4–N5–C6 119°, N5–C6–C7 123°, C6–C7–C8 118°, C7–C8–C9 120°, C4–C9–C8 118°, C4–C9–C10 123°, C8–C9–C10 119°, C9–C10–C11 120°, C9–C10–C16 122°, C11–C10–C16 118°, C10–C11–C12 121°, C11–C12–C13 120°, C12–C13–N14 121°, C12–C13–C15 119°, N14–C13–C15 121°, C13–C15–C16 121°, C10–C16–C15 121°